**Enthalpies of isomers of C5H7NS, computed (isolated molecules, 298.15 K, machine-learned potential, ±1.4 kJ/mol)**

isomer: relative enthalpy (kJ/mol)
S=C=NCC1CC1: 87.3
C=CCSCC#N: 64.1
NCc1ccsc1: 0.0